Bond dissociation enthalpies (computed, gas phase, 298.15 K, from a machine-learned potential, ±0.02 eV)

c1cnc(CSC2CCCc3nncnc32)nc1

bond  radicals formed                                       bond dissociation enthalpy (eV)
C-S   [S]Cc1ncccn1 + [CH]1CCCc2nncnc21                      2.679
C-S   [CH2]c1ncccn1 + [S]C1CCCc2nncnc21                     2.886
C-H   c1cnc(CS[C]2CCCc3nncnc32)nc1 + [H] (hydrogen atom)    3.495
C-H   [CH](SC1CCCc2nncnc21)c1ncccn1 + [H] (hydrogen atom)   3.652
C-H   [CH]1CCC(SCc2ncccn2)c2ncnnc21 + [H] (hydrogen atom)   3.822
C-C   [c]1ncccn1 + [CH2]SC1CCCc2nncnc21                     4.159
C-H   [CH]1CCc2nncnc2C1SCc1ncccn1 + [H] (hydrogen atom)     4.240
C-H   [CH]1Cc2nncnc2C(SCc2ncccn2)C1 + [H] (hydrogen atom)   4.312
C-H   [c]1ccnc(CSC2CCCc3nncnc32)n1 + [H] (hydrogen atom)    4.621
C-H   [c]1nnc2c(n1)C(SCc1ncccn1)CCC2 + [H] (hydrogen atom)  4.758
C-H   [c]1cnc(CSC2CCCc3nncnc32)nc1 + [H] (hydrogen atom)    4.983

c1cnc(N=Nc2ncns2)cn1

bond  radicals formed                               bond dissociation enthalpy (eV)
C-N   [c]1cnccn1 + [N]=Nc1ncns1                     2.813
C-N   [N]=Nc1cnccn1 + [c]1ncns1                     2.867
C-H   [c]1cncc(N=Nc2ncns2)n1 + [H] (hydrogen atom)  4.652
C-H   [c]1cnc(N=Nc2ncns2)cn1 + [H] (hydrogen atom)  4.690
C-H   [c]1nccnc1N=Nc1ncns1 + [H] (hydrogen atom)    4.730
C-H   [c]1nsc(N=Nc2cnccn2)n1 + [H] (hydrogen atom)  4.921

c1cnc(Oc2nsc3c2CCNCNC3)nn1

bond  radicals formed                                      bond dissociation enthalpy (eV)
C-O   [c]1nccnn1 + [O]c1nsc2c1CCNCNC2                      3.555
C-H   [CH]1NCNCCc2c(Oc3nccnn3)nsc21 + [H] (hydrogen atom)  3.577
C-O   [O]c1nccnn1 + [c]1nsc2c1CCNCNC2                      3.664
C-H   [CH]1CNCNCc2snc(Oc3nccnn3)c21 + [H] (hydrogen atom)  3.902
C-H   [CH]1Cc2c(Oc3nccnn3)nsc2CNCN1 + [H] (hydrogen atom)  3.934
C-H   [CH]1NCCc2c(Oc3nccnn3)nsc2CN1 + [H] (hydrogen atom)  4.048
N-H   c1cnc(Oc2nsc3c2CC[N]CNC3)nn1 + [H] (hydrogen atom)   4.182
N-H   c1cnc(Oc2nsc3c2CCNC[N]C3)nn1 + [H] (hydrogen atom)   4.189
C-H   [c]1cnnc(Oc2nsc3c2CCNCNC3)n1 + [H] (hydrogen atom)   4.580
C-H   [c]1cnc(Oc2nsc3c2CCNCNC3)nn1 + [H] (hydrogen atom)   4.802

c1cnc2[nH]ccc2c1

bond  radicals formed                           bond dissociation enthalpy (eV)
N-H   C1=Cc2cccnc2[N]1 + [H] (hydrogen atom)    4.231
C-H   [c]1ccc2cc[nH]c2n1 + [H] (hydrogen atom)  4.700
C-H   [c]1ccnc2[nH]ccc12 + [H] (hydrogen atom)  4.870
C-H   [c]1cnc2[nH]ccc2c1 + [H] (hydrogen atom)  4.939
C-H   [c]1cc2cccnc2[nH]1 + [H] (hydrogen atom)  5.167
C-H   [c]1c[nH]c2ncccc12 + [H] (hydrogen atom)  5.177

c1cnc2[nH]cnc2c1

bond  radicals formed                           bond dissociation enthalpy (eV)
N-H   C1=Nc2cccnc2[N]1 + [H] (hydrogen atom)    4.560
C-H   [c]1ccc2nc[nH]c2n1 + [H] (hydrogen atom)  4.724
C-H   [c]1ccnc2[nH]cnc12 + [H] (hydrogen atom)  4.933
C-H   [c]1cnc2[nH]cnc2c1 + [H] (hydrogen atom)  4.939
C-H   [c]1nc2cccnc2[nH]1 + [H] (hydrogen atom)  5.004

c1cnc2[nH]ncc2c1

bond  radicals formed                           bond dissociation enthalpy (eV)
N-H   C1=N[N]c2ncccc21 + [H] (hydrogen atom)    4.541
C-H   [c]1ccc2cn[nH]c2n1 + [H] (hydrogen atom)  4.691
C-H   [c]1ccnc2[nH]ncc12 + [H] (hydrogen atom)  4.881
C-H   [c]1cnc2[nH]ncc2c1 + [H] (hydrogen atom)  4.956
C-H   [c]1n[nH]c2ncccc12 + [H] (hydrogen atom)  5.050

c1cnc2[nH]ncc2n1

bond  radicals formed                           bond dissociation enthalpy (eV)
N-H   C1=N[N]c2nccnc21 + [H] (hydrogen atom)    4.603
C-H   [c]1cnc2cn[nH]c2n1 + [H] (hydrogen atom)  4.701
C-H   [c]1cnc2[nH]ncc2n1 + [H] (hydrogen atom)  4.705
C-H   [c]1n[nH]c2nccnc12 + [H] (hydrogen atom)  5.081

c1cnc2[nH]nnc2c1

bond  radicals formed                           bond dissociation enthalpy (eV)
N-H   c1cnc2c(c1)N=N[N]2 + [H] (hydrogen atom)  4.716
C-H   [c]1ccc2nn[nH]c2n1 + [H] (hydrogen atom)  4.718
C-H   [c]1ccnc2[nH]nnc12 + [H] (hydrogen atom)  4.950
C-H   [c]1cnc2[nH]nnc2c1 + [H] (hydrogen atom)  4.957